**Electron affinities of radicals, computed (gas phase, 298.15 K, ±0.03 eV)**

{"radical": "[CH2]C(=O)Oc1c[nH]c2cc(O)ccc12", "anion": "[CH2-]C(=O)Oc1c[nH]c2cc(O)ccc12", "electron_affinity_ev": 2.068}
{"radical": "CC(=O)OC1=C[N]c2cc(O)ccc21", "anion": "CC(=O)Oc1c[n-]c2cc(O)ccc12", "electron_affinity_ev": 2.497}
{"radical": "CC(=O)Oc1c[nH]c2cc([O])ccc12", "anion": "CC(=O)Oc1c[nH]c2cc([O-])ccc12", "electron_affinity_ev": 2.168}
{"radical": "[CH2]C(=O)Oc1c[nH]c2cc(S(C)(=O)=O)ccc12", "anion": "[CH2-]C(=O)Oc1c[nH]c2cc(S(C)(=O)=O)ccc12", "electron_affinity_ev": 2.383}
{"radical": "CC(=O)OC1=C[N]c2cc(S(C)(=O)=O)ccc21", "anion": "CC(=O)Oc1c[n-]c2cc(S(C)(=O)=O)ccc12", "electron_affinity_ev": 3.153}
{"radical": "[CH2]S(=O)(=O)c1ccc2c(OC(C)=O)c[nH]c2c1", "anion": "[CH2-]S(=O)(=O)c1ccc2c(OC(C)=O)c[nH]c2c1", "electron_affinity_ev": 2.334}